## Calculated conformers of CC(=O)O[C@H]1C=CCOO1 (isolated molecules, atoms numbered as in the SMILES, hydrogens last, ±0.1 kcal/mol)

conformer,shape,energy above the lowest (kcal/mol)
1,C1-C2-O4-C5 175°; C2-O4-C5-C6 155°,0.00
2,C1-C2-O4-C5 177°; C2-O4-C5-C6 156°,2.87
3,C1-C2-O4-C5 177°; C2-O4-C5-C6 87°,3.67
4,C1-C2-O4-C5 -177°; C2-O4-C5-C6 -42°,4.76
5,C1-C2-O4-C5 -4°; C2-O4-C5-C6 166°,5.93